**Enthalpies of homolysis (computed, gas phase, 298.15 K, some bonds left out, machine-learned potential, ±0.02 eV)**

CC(=O)c1nc(C=O)cs1

| bond | radicals formed | enthalpy of homolysis (eV) |
| --- | --- | --- |
| C-H | CC(=O)c1nc(C=O)[c]s1 + hydrogen atom, [H] | 5.202 |
| C-C | CC(=O)c1n[c]cs1 + formyl radical, [CH]=O | 4.345 |
| C-C | acetyl radical, C[C]=O + O=Cc1cs[c]n1 | 4.271 |
| C-H | [CH2]C(=O)c1nc(C=O)cs1 + hydrogen atom, [H] | 4.156 |
| C-H | CC(=O)c1nc([C]=O)cs1 + hydrogen atom, [H] | 4.008 |
| C-C | methyl radical, [CH3] + O=[C]c1nc(C=O)cs1 | 3.874 |

CC(=O)c1nc(CN)cs1

| bond | radicals formed | enthalpy of homolysis (eV) |
| --- | --- | --- |
| C-H | CC(=O)c1nc(CN)[c]s1 + hydrogen atom, [H] | 5.128 |
| N-H | CC(=O)c1nc(C[NH])cs1 + hydrogen atom, [H] | 4.325 |
| C-C | CC(=O)c1n[c]cs1 + [CH2]N | 4.303 |
| C-C | acetyl radical, C[C]=O + NCc1cs[c]n1 | 4.250 |
| C-H | [CH2]C(=O)c1nc(CN)cs1 + hydrogen atom, [H] | 4.156 |
| C-C | methyl radical, [CH3] + NCc1csc([C]=O)n1 | 3.846 |
| C-H | CC(=O)c1nc([CH]N)cs1 + hydrogen atom, [H] | 3.492 |
| C-N | [CH2]c1csc(C(C)=O)n1 + amino radical, [NH2] | 3.248 |

CC(=O)c1nc(F)cs1

| bond | radicals formed | enthalpy of homolysis (eV) |
| --- | --- | --- |
| C-F | CC(=O)c1n[c]cs1 + fluorine atom, [F] | 5.517 |
| C-H | CC(=O)c1nc(F)[c]s1 + hydrogen atom, [H] | 5.225 |
| C-C | acetyl radical, C[C]=O + Fc1cs[c]n1 | 4.318 |
| C-H | [CH2]C(=O)c1nc(F)cs1 + hydrogen atom, [H] | 4.155 |
| C-C | methyl radical, [CH3] + O=[C]c1nc(F)cs1 | 3.878 |

CC(=O)c1nc(N)cs1

| bond | radicals formed | enthalpy of homolysis (eV) |
| --- | --- | --- |
| C-H | CC(=O)c1nc(N)[c]s1 + hydrogen atom, [H] | 5.157 |
| C-N | CC(=O)c1n[c]cs1 + amino radical, [NH2] | 4.659 |
| C-C | acetyl radical, C[C]=O + Nc1cs[c]n1 | 4.294 |
| C-H | [CH2]C(=O)c1nc(N)cs1 + hydrogen atom, [H] | 4.157 |
| N-H | CC(=O)c1nc([NH])cs1 + hydrogen atom, [H] | 3.910 |
| C-C | methyl radical, [CH3] + Nc1csc([C]=O)n1 | 3.834 |

CC(=O)c1nc(O)cs1

| bond | radicals formed | enthalpy of homolysis (eV) |
| --- | --- | --- |
| C-H | CC(=O)c1nc(O)[c]s1 + hydrogen atom, [H] | 5.214 |
| C-O | CC(=O)c1n[c]cs1 + hydroxyl radical, [OH] | 5.008 |
| C-C | acetyl radical, C[C]=O + Oc1cs[c]n1 | 4.312 |
| C-H | [CH2]C(=O)c1nc(O)cs1 + hydrogen atom, [H] | 4.159 |
| C-C | methyl radical, [CH3] + O=[C]c1nc(O)cs1 | 3.840 |
| O-H | CC(=O)c1nc([O])cs1 + hydrogen atom, [H] | 3.736 |

CC(=O)c1nc(S)cs1

| bond | radicals formed | enthalpy of homolysis (eV) |
| --- | --- | --- |
| C-H | CC(=O)c1nc(S)[c]s1 + hydrogen atom, [H] | 5.167 |
| C-H | [CH2]C(=O)c1nc(S)cs1 + hydrogen atom, [H] | 4.157 |
| C-S | CC(=O)c1n[c]cs1 + sulfanyl radical, [SH] | 3.874 |
| C-C | methyl radical, [CH3] + O=[C]c1nc(S)cs1 | 3.856 |
| S-H | CC(=O)c1nc([S])cs1 + hydrogen atom, [H] | 3.497 |